**Calculated geometry of O=[N+]([O-])[C@H]1CCC[C@H](C(F)(F)F)O1, C6H8F3NO3 (isolated molecules, Å, at the energy minimum)**

21
O=[N+]([O-])[C@H]1CCC[C@H](C(F)(F)F)O1
H 1.175 1.365 0.968
H 1.528 -1.180 -0.691
C 1.413 0.843 0.038
O -1.634 3.007 -0.059
N -1.491 1.848 0.290
H -0.484 -0.591 1.525
O -1.116 -0.414 -0.430
F 0.260 -3.054 1.444
O -1.721 1.401 1.398
H 1.855 -1.035 1.038
C -0.217 -0.959 0.533
H -1.599 1.089 -1.637
C -0.943 0.902 -0.792
C -0.502 -2.448 0.524
H 0.774 0.828 -2.016
F -0.231 -3.007 -0.656
F -1.773 -2.711 0.814
C 0.492 1.310 -1.079
H 2.447 1.079 -0.207
C 1.238 -0.659 0.223
H 0.527 2.386 -1.228

Rotational constants (GHz): 1.500, 0.534, 0.472